Distorted molecules: calculated positions (bohr) and forces (hartree/bohr, ±0.00018); atoms in the order of the SMILES, hydrogens last

CC(C)/C=C\OCc1ccc(C#N)cc1:

Energy above the relaxed shape: 0.0455 hartree

C1: at (-2.459, 4.955, 0.003); force (-0.0001, -0.0017, 0.0027)
C2: at (0.427, 4.976, 0.095); force (-0.0054, 0.0141, -0.0561)
C3: at (1.406, 7.676, 0.379); force (0.0026, -0.0015, 0.0021)
C4: at (1.451, 3.244, 1.844); force (-0.0796, 0.0944, 0.1640)
C5: at (2.764, 1.290, 1.986); force (0.0547, -0.0775, -0.0279)
O6: at (3.675, 0.493, -0.303); force (0.0175, -0.0234, -0.0115)
C7: at (3.941, -2.162, -0.472); force (0.0003, 0.0018, -0.0029)
C8: at (1.432, -3.508, -0.612); force (0.0001, 0.0004, -0.0003)
C9: at (1.188, -5.963, 0.299); force (0.0002, -0.0005, 0.0002)
C10: at (-1.096, -7.237, 0.122); force (-0.0006, 0.0000, -0.0002)
C11: at (-3.175, -6.032, -0.966); force (0.0002, 0.0002, -0.0001)
C12: at (-5.551, -7.324, -1.138); force (0.0004, 0.0003, 0.0001)
N13: at (-7.474, -8.361, -1.277); force (-0.0003, -0.0003, 0.0000)
C14: at (-2.951, -3.564, -1.875); force (0.0005, -0.0004, 0.0004)
C15: at (-0.653, -2.317, -1.697); force (0.0000, -0.0010, 0.0004)
H16: at (-3.186, 3.045, -0.243); force (-0.0001, -0.0002, -0.0002)
H17: at (-3.240, 5.701, 1.760); force (0.0006, -0.0002, 0.0006)
H18: at (-3.152, 6.126, -1.546); force (0.0014, -0.0005, 0.0006)
H19: at (1.157, 4.195, -1.669); force (-0.0049, 0.0089, -0.0138)
H20: at (0.741, 8.500, 2.147); force (-0.0001, -0.0005, 0.0011)
H21: at (0.731, 8.862, -1.165); force (-0.0001, -0.0016, 0.0005)
H22: at (3.464, 7.723, 0.386); force (-0.0004, 0.0001, 0.0000)
H23: at (0.806, 3.885, 4.127); force (0.0172, -0.0167, -0.0612)
H24: at (3.336, 0.151, 3.594); force (-0.0039, 0.0063, 0.0013)
H25: at (5.026, -2.501, -2.189); force (0.0000, -0.0009, 0.0003)
H26: at (5.033, -2.879, 1.131); force (0.0004, -0.0004, 0.0005)
H27: at (2.793, -6.890, 1.164); force (-0.0001, 0.0001, 0.0000)
H28: at (-1.288, -9.142, 0.830); force (0.0000, 0.0000, 0.0000)
H29: at (-4.571, -2.644, -2.706); force (-0.0004, 0.0001, -0.0002)
H30: at (-0.467, -0.403, -2.381); force (0.0001, 0.0004, -0.0002)

CC(C)(C)C1=C[C@H]1C(N)=O:

Energy above the relaxed shape: 0.2473 hartree

C1: at (1.723, -0.047, 3.849); force (-0.0728, -0.0924, -0.0385)
C2: at (1.941, 0.613, 1.170); force (0.0316, 0.0078, -0.0534)
C3: at (3.838, 2.763, 0.563); force (-0.0210, -0.0092, 0.0945)
C4: at (2.800, -1.595, -0.403); force (-0.0190, -0.0327, -0.0551)
C5: at (-0.516, 1.200, 0.090); force (-0.1076, 0.1305, -0.0563)
C6: at (-2.123, 3.263, -1.101); force (0.1285, -0.3490, 0.1524)
C7: at (-3.123, 0.286, -0.540); force (0.0463, 0.0178, -0.0353)
C8: at (-3.233, -1.630, -2.956); force (-0.2593, -0.0103, 0.3791)
N9: at (-5.575, -3.125, -2.555); force (0.0824, 0.1062, 0.1311)
O10: at (-2.174, -1.114, -4.559); force (0.2001, 0.0474, -0.3259)
H11: at (0.067, -1.765, 3.992); force (0.0438, 0.0498, 0.0013)
H12: at (1.208, 1.468, 4.820); force (-0.0262, 0.0625, 0.0501)
H13: at (3.332, -0.834, 4.504); force (0.0544, -0.0243, 0.0244)
H14: at (3.139, 4.461, 1.536); force (0.0089, -0.0021, 0.0061)
H15: at (5.691, 2.192, 1.280); force (-0.0010, 0.0066, -0.0066)
H16: at (3.750, 3.278, -1.248); force (0.0049, 0.0086, -0.0762)
H17: at (1.381, -3.106, -0.321); force (0.0003, 0.0004, 0.0021)
H18: at (3.054, -1.319, -2.544); force (-0.0121, 0.0123, 0.0302)
H19: at (4.515, -2.524, -0.034); force (0.0285, -0.0047, 0.0245)
H20: at (-2.614, 4.741, -1.750); force (-0.0616, 0.1964, -0.0880)
H21: at (-4.577, 0.048, 0.806); force (-0.0115, -0.0043, 0.0200)
H22: at (-5.691, -3.909, -3.995); force (-0.0516, -0.1099, -0.1540)
H23: at (-6.660, -2.989, -0.954); force (0.0139, -0.0073, -0.0265)

C/N=C(\CN)C(=O)O:

Energy above the relaxed shape: 0.2808 hartree

C1: at (-2.731, -0.013, -2.709); force (-0.0322, -0.0150, -0.0926)
N2: at (-1.407, -1.811, -1.132); force (0.0069, 0.0567, 0.0108)
C3: at (-0.217, -0.667, 0.721); force (-0.0138, -0.2257, -0.0578)
C4: at (0.134, 1.656, 1.297); force (-0.0223, 0.2903, 0.0928)
N5: at (2.732, 3.247, 0.505); force (-0.0892, -0.0259, 0.6487)
C6: at (1.467, -2.617, 2.263); force (-0.0937, 0.0477, -0.1227)
O7: at (2.593, -1.586, 3.800); force (0.0816, -0.0056, 0.0988)
O8: at (1.527, -4.716, 1.004); force (0.0970, -0.0511, 0.1024)
H9: at (-2.375, -0.390, -5.106); force (-0.0014, 0.0052, 0.0707)
H10: at (-2.441, 2.088, -2.522); force (-0.0032, -0.0276, 0.0060)
H11: at (-4.791, -0.598, -2.644); force (0.0202, 0.0159, 0.0029)
H12: at (-0.282, 2.075, 3.687); force (0.0280, -0.0190, -0.0667)
H13: at (-1.503, 3.114, 0.765); force (0.0343, -0.0360, -0.0014)
H14: at (3.941, 1.939, 1.861); force (-0.0271, 0.0549, -0.0659)
H15: at (2.911, 3.095, -0.891); force (0.0815, -0.0756, -0.5568)
H16: at (0.461, -4.778, -0.298); force (-0.0669, 0.0109, -0.0692)

OB(O)[C@H]1C[C@H]1CCl:

Energy above the relaxed shape: 0.0327 hartree

O1: at (4.027, -0.260, -3.362); force (0.0730, 0.0157, -0.0623)
B2: at (2.553, -0.762, -1.559); force (-0.1068, -0.0257, 0.0880)
O3: at (3.260, -2.056, 0.612); force (0.0128, 0.0134, -0.0200)
C4: at (-0.463, -0.133, -1.661); force (0.0677, 0.0018, -0.0369)
C5: at (-2.314, -1.648, -0.350); force (-0.0083, -0.0479, 0.0604)
C6: at (-1.925, 1.065, 0.322); force (-0.0456, 0.0267, 0.0353)
C7: at (-0.833, 1.693, 2.824); force (0.0177, 0.0456, 0.0049)
Cl8: at (-2.994, 1.826, 5.458); force (-0.0004, -0.0060, -0.0092)
H9: at (3.320, 0.642, -4.734); force (-0.0036, 0.0045, -0.0076)
H10: at (5.068, -2.188, 0.532); force (0.0037, -0.0069, 0.0070)
H11: at (-1.049, 0.506, -3.472); force (-0.0044, 0.0034, -0.0171)
H12: at (-1.614, -3.127, 1.183); force (-0.0149, 0.0341, -0.0379)
H13: at (-4.090, -2.087, -1.202); force (-0.0042, -0.0055, -0.0059)
H14: at (-3.482, 2.393, -0.177); force (0.0152, -0.0133, -0.0025)
H15: at (0.069, 3.643, 2.878); force (-0.0133, -0.0220, -0.0057)
H16: at (0.652, 0.441, 3.277); force (0.0112, -0.0179, 0.0095)